Conformers (computed, isolated molecules, atoms numbered as in the SMILES, hydrogens last, from a machine-learned potential, ±0.1 kcal/mol):

**C=C[C@@H]1C[C@](C(F)F)([C@H](C)N)CCS1**

conformer: shape | relative energy (kcal/mol)
1: C1-C2-C3-C4 -123°; C4-C5-C6-F7 65°; C4-C5-C9-C10 -52°; C5-C9-N11-H26 -161°; C2 on C3 equatorial; C6 on C5 axial; C9 on C5 equatorial | 0.00
2: C1-C2-C3-C4 3°; C4-C5-C6-F7 -51°; C4-C5-C9-C10 -51°; C5-C9-N11-H26 -162°; C2 on C3 equatorial; C6 on C5 axial; C9 on C5 equatorial | 0.52
3: C1-C2-C3-C4 -124°; C4-C5-C6-F7 -169°; C4-C5-C9-C10 59°; C5-C9-N11-H26 -83°; C2 on C3 equatorial; C6 on C5 axial; C9 on C5 equatorial | 0.89
4: C1-C2-C3-C4 -124°; C4-C5-C6-F7 64°; C4-C5-C9-C10 -166°; C5-C9-N11-H26 98°; C2 on C3 equatorial; C6 on C5 axial; C9 on C5 equatorial | 0.89
5: C1-C2-C3-C4 -124°; C4-C5-C6-F7 176°; C4-C5-C9-C10 -50°; C5-C9-N11-H26 71°; C2 on C3 equatorial; C6 on C5 axial; C9 on C5 equatorial | 1.32

**C=C[C@@H]1C[C@@H]([C@@H](C)c2ccc(CCO)c(S)c2)SC[C@@H]1C**

1: C1-C2-C3-C4 -124°; C4-C5-C6-C7 -172°; C5-C6-C8-C9 114°; C10-C11-C12-C13 -86°; C11-C12-C13-O14 -68°; C2 on C3 equatorial; C6 on C5 axial; C21 on C20 axial | 0.00
2: C1-C2-C3-C4 -125°; C4-C5-C6-C7 -171°; C5-C6-C8-C9 114°; C10-C11-C12-C13 91°; C11-C12-C13-O14 -62°; C2 on C3 equatorial; C6 on C5 axial; C21 on C20 axial | 0.32
3: C1-C2-C3-C4 141°; C4-C5-C6-C7 -171°; C5-C6-C8-C9 116°; C10-C11-C12-C13 85°; C11-C12-C13-O14 67°; C2 on C3 equatorial; C6 on C5 axial; C21 on C20 axial | 1.29
4: C1-C2-C3-C4 -114°; C4-C5-C6-C7 79°; C5-C6-C8-C9 157°; C10-C11-C12-C13 99°; C11-C12-C13-O14 -63°; C2 on C3 axial; C6 on C5 equatorial; C21 on C20 equatorial | 2.47
5: C1-C2-C3-C4 2°; C4-C5-C6-C7 -72°; C5-C6-C8-C9 -93°; C10-C11-C12-C13 95°; C11-C12-C13-O14 179°; C2 on C3 equatorial; C6 on C5 axial; C21 on C20 axial | 2.49

**C=C[C@@H]1C[C@@H]([C@@H](C)c2ccc(CCO)c(S)c2)SC[C@H]1C**

1: C1-C2-C3-C4 -111°; C4-C5-C6-C7 -172°; C5-C6-C8-C9 118°; C10-C11-C12-C13 97°; C11-C12-C13-O14 -64°; C2 on C3 equatorial; C6 on C5 axial; C21 on C20 equatorial | 0.00
2: C1-C2-C3-C4 12°; C4-C5-C6-C7 -170°; C5-C6-C8-C9 -65°; C10-C11-C12-C13 96°; C11-C12-C13-O14 -62°; C2 on C3 equatorial; C6 on C5 axial; C21 on C20 equatorial | 0.40
3: C1-C2-C3-C4 -115°; C4-C5-C6-C7 -66°; C5-C6-C8-C9 91°; C10-C11-C12-C13 86°; C11-C12-C13-O14 68°; C2 on C3 equatorial; C6 on C5 axial; C21 on C20 equatorial | 0.56
4: C1-C2-C3-C4 -111°; C4-C5-C6-C7 -170°; C5-C6-C8-C9 119°; C10-C11-C12-C13 8°; C11-C12-C13-O14 69°; C2 on C3 equatorial; C6 on C5 axial; C21 on C20 equatorial | 0.90
5: C1-C2-C3-C4 -115°; C4-C5-C6-C7 -69°; C5-C6-C8-C9 89°; C10-C11-C12-C13 91°; C11-C12-C13-O14 -67°; C2 on C3 equatorial; C6 on C5 axial; C21 on C20 equatorial | 2.16

**C=C[C@@H]1C[C@@H](C(F)F)C[C@@H](OCC)[C@@H]1C(=O)O[C@@H]1CCCCS1**

1: C1-C2-C3-C4 -116°; C4-C5-C6-F7 -60°; C9-C10-O11-C12 -97°; C10-O11-C12-C13 179°; C10-C14-C15-O16 -23°; C2 on C3 axial; C6 on C5 equatorial; O11 on C10 equatorial; C15 on C14 equatorial; O17 on C18 equatorial | 0.00
2: C1-C2-C3-C4 120°; C4-C5-C6-F7 -178°; C9-C10-O11-C12 -100°; C10-O11-C12-C13 -178°; C10-C14-C15-O16 -15°; C2 on C3 axial; C6 on C5 equatorial; O11 on C10 equatorial; C15 on C14 equatorial; O17 on C18 equatorial | 1.40
3: C1-C2-C3-C4 -123°; C4-C5-C6-F7 -178°; C9-C10-O11-C12 -95°; C10-O11-C12-C13 -176°; C10-C14-C15-O16 163° | 2.55
4: C1-C2-C3-C4 9°; C4-C5-C6-F7 62°; C9-C10-O11-C12 -170°; C10-O11-C12-C13 172°; C10-C14-C15-O16 129° | 2.82
5: C1-C2-C3-C4 118°; C4-C5-C6-F7 -178°; C9-C10-O11-C12 -87°; C10-O11-C12-C13 -85°; C10-C14-C15-O16 -19°; C2 on C3 axial; C6 on C5 equatorial; O11 on C10 equatorial; C15 on C14 equatorial; O17 on C18 equatorial | 2.84

**C=C[C@@H]1C[C@@H](C(F)F)C[C@@H](OCC)[C@H]1C(=O)O[C@@H]1CCCCS1**

1: C1-C2-C3-C4 -8°; C4-C5-C6-F7 66°; C9-C10-O11-C12 -164°; C10-O11-C12-C13 172°; C10-C14-C15-O16 86°; C2 on C3 axial; C6 on C5 equatorial; O11 on C10 equatorial; C15 on C14 axial; O17 on C18 equatorial | 0.00
2: C1-C2-C3-C4 -120°; C4-C5-C6-F7 -178°; C9-C10-O11-C12 -83°; C10-O11-C12-C13 -83°; C10-C14-C15-O16 57°; C2 on C3 axial; C6 on C5 equatorial; O11 on C10 equatorial; C15 on C14 axial; O17 on C18 equatorial | 1.39
3: C1-C2-C3-C4 -124°; C4-C5-C6-F7 -177°; C9-C10-O11-C12 -159°; C10-O11-C12-C13 -114°; C10-C14-C15-O16 50°; C2 on C3 axial; C6 on C5 equatorial; O11 on C10 equatorial; C15 on C14 axial; O17 on C18 equatorial | 1.65
4: C1-C2-C3-C4 -117°; C4-C5-C6-F7 -176°; C9-C10-O11-C12 -67°; C10-O11-C12-C13 -176°; C10-C14-C15-O16 105° | 1.99
5: C1-C2-C3-C4 4°; C4-C5-C6-F7 -179°; C9-C10-O11-C12 -76°; C10-O11-C12-C13 -175°; C10-C14-C15-O16 72° | 2.23

**C=C[C@@H]1C[C@@H](C(F)F)C[C@H](OCC)[C@@H]1C(=O)O[C@H]1CCCCS1**

1: C1-C2-C3-C4 -19°; C4-C5-C6-F7 -178°; C9-C10-O11-C12 84°; C10-O11-C12-C13 177°; C10-C14-C15-O16 -146°; C2 on C3 axial; C6 on C5 equatorial; O11 on C10 axial; C15 on C14 equatorial; O17 on C18 equatorial | 0.00
2: C1-C2-C3-C4 -121°; C4-C5-C6-F7 -59°; C9-C10-O11-C12 166°; C10-O11-C12-C13 -176°; C10-C14-C15-O16 105°; C2 on C3 equatorial; C6 on C5 axial; O11 on C10 equatorial; C15 on C14 axial; O17 on C18 equatorial | 0.84
3: C1-C2-C3-C4 134°; C4-C5-C6-F7 63°; C9-C10-O11-C12 161°; C10-O11-C12-C13 -79°; C10-C14-C15-O16 -74°; C2 on C3 equatorial; C6 on C5 axial; O11 on C10 equatorial; C15 on C14 axial; O17 on C18 equatorial | 1.23
4: C1-C2-C3-C4 -121°; C4-C5-C6-F7 -62°; C9-C10-O11-C12 85°; C10-O11-C12-C13 83°; C10-C14-C15-O16 -65°; C2 on C3 equatorial; C6 on C5 axial; O11 on C10 equatorial; C15 on C14 axial; O17 on C18 equatorial | 1.44
5: C1-C2-C3-C4 4°; C4-C5-C6-F7 63°; C9-C10-O11-C12 134°; C10-O11-C12-C13 70°; C10-C14-C15-O16 -62°; C2 on C3 equatorial; C6 on C5 axial; O11 on C10 equatorial; C15 on C14 axial; O17 on C18 equatorial | 1.74